# Bonds broken and formed (calculated, gas phase, 298.15 K, bond dissociation enthalpies in kcal/mol, machine-learned potential, ±0.5 kcal/mol)

CN(C)C1COC(S)C1 + chloromethane, CCl → methane, C + CN(C)C1CC(S)OC1Cl: ΔH -8.5 kcal/mol
  broken: H-C in CN(C)C1COC(S)C1 93.6, C-Cl in chloromethane, CCl 83.6
  formed: H-C in methane, C 104.7, C-Cl in CN(C)C1CC(S)OC1Cl 81.0